Computed forces (±0.00018 hartree/bohr), one bond to hydrogen stretched or pressed. Atoms in the order of the SMILES, hydrogens last

molecule	bond	relaxed length (bohr)	length (bohr)	force on H, away from its neighbour (hartree/bohr)	energy above the relaxed shape (hartree)
C=C[C@H](Cl)CCSC	C8–H19	2.053	2.259	-0.0523	0.0060
C=C[C@H](OC(=O)CB(O)O)c1ccco1	C1–H16	2.040	2.245	-0.0548	0.0062
N#C[C@](N)(S)COc1ccccc1	N4–H14	1.913	2.297	-0.0923	0.0218